# Bond strengths of CC(NC(=O)c1ccccc1)C(C)(C)C (calculated, gas phase, 298.15 K, ±0.6 kcal/mol)

| bond | radicals formed | bond dissociation enthalpy (kcal/mol) |
| --- | --- | --- |
| C-C | [CH3] + CC(C)(C)[CH]NC(=O)c1ccccc1 | 82.9 |
| C-N | C[CH]C(C)(C)C + [NH]C(=O)c1ccccc1 | 94.8 |
| C-N | CC([NH])C(C)(C)C + O=[C]c1ccccc1 | 96.6 |
| C-C | CC(N[C]=O)C(C)(C)C + [c]1ccccc1 | 100.8 |
| C-C | C[CH]NC(=O)c1ccccc1 + C[C](C)C | 79.3 |
| C-C | C[C](C)C(C)NC(=O)c1ccccc1 + [CH3] | 87.5 |
| C-H | [CH2]C(NC(=O)c1ccccc1)C(C)(C)C + [H] | 101.4 |
| C-H | C[C](NC(=O)c1ccccc1)C(C)(C)C + [H] | 95.4 |
| N-H | CC([N]C(=O)c1ccccc1)C(C)(C)C + [H] | 105.2 |
| C-H | CC(NC(=O)c1[c]cccc1)C(C)(C)C + [H] | 111.0 |
| C-H | CC(NC(=O)c1c[c]ccc1)C(C)(C)C + [H] | 112.7 |
| C-H | CC(NC(=O)c1cc[c]cc1)C(C)(C)C + [H] | 112.8 |
| C-H | [CH2]C(C)(C)C(C)NC(=O)c1ccccc1 + [H] | 101.6 |